# Computed bond dissociation enthalpies (isolated molecules, 298.15 K, ±0.5 kcal/mol)

## CC(C)(C)C1CC(Cl)CO1

bond,radicals formed,bond dissociation enthalpy (kcal/mol)
C-Cl,CC(C)(C)C1C[CH]CO1 + [Cl] (chlorine atom),83.3
C-C,C[C](C)C (tert-butyl radical) + ClC1C[CH]OC1,83.6
C-C,[CH3] (methyl radical) + C[C](C)C1CC(Cl)CO1,87.8
C-H,CC(C)(C)C1CC(Cl)[CH]O1 + [H] (hydrogen atom),90.2
C-H,CC(C)(C)[C]1CC(Cl)CO1 + [H] (hydrogen atom),93.4
C-H,CC(C)(C)C1C[C](Cl)CO1 + [H] (hydrogen atom),96.7
C-H,CC(C)(C)C1[CH]C(Cl)CO1 + [H] (hydrogen atom),97.0
C-H,[CH2]C(C)(C)C1CC(Cl)CO1 + [H] (hydrogen atom),101.5

## CC(C)(C)C1CC(F)CO1

bond,radicals formed,bond dissociation enthalpy (kcal/mol)
C-C,C[C](C)C (tert-butyl radical) + FC1C[CH]OC1,83.8
C-C,[CH3] (methyl radical) + C[C](C)C1CC(F)CO1,87.7
C-H,CC(C)(C)C1CC(F)[CH]O1 + [H] (hydrogen atom),92.0
C-H,CC(C)(C)[C]1CC(F)CO1 + [H] (hydrogen atom),93.6
C-H,CC(C)(C)C1[CH]C(F)CO1 + [H] (hydrogen atom),98.9
C-H,CC(C)(C)C1C[C](F)CO1 + [H] (hydrogen atom),100.6
C-H,[CH2]C(C)(C)C1CC(F)CO1 + [H] (hydrogen atom),101.6
C-F,CC(C)(C)C1C[CH]CO1 + [F] (fluorine atom),113.0

## CC(C)(C)C1CC(N)CO1

bond,radicals formed,bond dissociation enthalpy (kcal/mol)
C-C,C[C](C)C (tert-butyl radical) + NC1C[CH]OC1,82.9
C-N,CC(C)(C)C1C[CH]CO1 + [NH2] (amino radical),85.2
C-C,[CH3] (methyl radical) + C[C](C)C1CC(N)CO1,88.0
C-H,CC(C)(C)C1C[C](N)CO1 + [H] (hydrogen atom),92.5
C-H,CC(C)(C)[C]1CC(N)CO1 + [H] (hydrogen atom),92.9
C-H,CC(C)(C)C1CC(N)[CH]O1 + [H] (hydrogen atom),93.8
C-H,CC(C)(C)C1[CH]C(N)CO1 + [H] (hydrogen atom),98.0
N-H,CC(C)(C)C1CC([NH])CO1 + [H] (hydrogen atom),99.9
C-H,[CH2]C(C)(C)C1CC(N)CO1 + [H] (hydrogen atom),102.0

## CC(C)(C)C1CCOC1

bond,radicals formed,bond dissociation enthalpy (kcal/mol)
C-C,C[C](C)C (tert-butyl radical) + [CH]1CCOC1,83.4
C-C,[CH3] (methyl radical) + C[C](C)C1CCOC1,86.5
C-H,CC(C)(C)C1[CH]OCC1 + [H] (hydrogen atom),92.9
C-H,CC(C)(C)C1C[CH]OC1 + [H] (hydrogen atom),93.7
C-H,CC(C)(C)[C]1CCOC1 + [H] (hydrogen atom),95.8
C-H,CC(C)(C)C1[CH]COC1 + [H] (hydrogen atom),97.3
C-H,[CH2]C(C)(C)C1CCOC1 + [H] (hydrogen atom),101.3

## CC(C)(C)C1COC(Br)C1

bond,radicals formed,bond dissociation enthalpy (kcal/mol)
C-Br,CC(C)(C)C1C[CH]OC1 + [Br] (bromine atom),70.2
C-C,C[C](C)C (tert-butyl radical) + BrC1C[CH]CO1,84.3
C-C,[CH3] (methyl radical) + C[C](C)C1COC(Br)C1,86.7
C-H,CC(C)(C)C1[CH]C(Br)OC1 + [H] (hydrogen atom),94.9
C-H,CC(C)(C)C1[CH]OC(Br)C1 + [H] (hydrogen atom),95.3
C-H,CC(C)(C)[C]1COC(Br)C1 + [H] (hydrogen atom),95.9
C-H,CC(C)(C)C1CO[C](Br)C1 + [H] (hydrogen atom),97.3
C-H,[CH2]C(C)(C)C1COC(Br)C1 + [H] (hydrogen atom),101.6

## CC(C)(C)C1COC(C#N)C1

bond,radicals formed,bond dissociation enthalpy (kcal/mol)
C-C,C[C](C)C (tert-butyl radical) + N#CC1C[CH]CO1,84.1
C-H,CC(C)(C)C1CO[C](C#N)C1 + [H] (hydrogen atom),85.0
C-C,[CH3] (methyl radical) + C[C](C)C1COC(C#N)C1,87.0
C-H,CC(C)(C)C1[CH]OC(C#N)C1 + [H] (hydrogen atom),94.5
C-H,CC(C)(C)[C]1COC(C#N)C1 + [H] (hydrogen atom),95.8
C-H,CC(C)(C)C1[CH]C(C#N)OC1 + [H] (hydrogen atom),98.7
C-H,[CH2]C(C)(C)C1COC(C#N)C1 + [H] (hydrogen atom),101.7
C-C,CC(C)(C)C1C[CH]OC1 + [C]#N,113.2

## CC(C)(C)C1COC(C(N)=O)C1

bond,radicals formed,bond dissociation enthalpy (kcal/mol)
C-C,C[C](C)C (tert-butyl radical) + NC(=O)C1C[CH]CO1,84.2
C-C,CC(C)(C)C1C[CH]OC1 + N[C]=O,84.9
C-H,CC(C)(C)C1CO[C](C(N)=O)C1 + [H] (hydrogen atom),86.0
C-C,[CH3] (methyl radical) + C[C](C)C1COC(C(N)=O)C1,86.6
C-H,CC(C)(C)C1[CH]OC(C(N)=O)C1 + [H] (hydrogen atom),93.9
C-H,CC(C)(C)[C]1COC(C(N)=O)C1 + [H] (hydrogen atom),96.2
C-H,CC(C)(C)C1[CH]C(C(N)=O)OC1 + [H] (hydrogen atom),98.1
C-N,CC(C)(C)C1COC([C]=O)C1 + [NH2] (amino radical),101.7
C-H,[CH2]C(C)(C)C1COC(C(N)=O)C1 + [H] (hydrogen atom),101.8
N-H,CC(C)(C)C1COC(C([NH])=O)C1 + [H] (hydrogen atom),115.4

## CC(C)(C)C1COC(Cc2ccccc2)C1

bond,radicals formed,bond dissociation enthalpy (kcal/mol)
C-C,CC(C)(C)C1C[CH]OC1 + [CH2]c1ccccc1 (benzyl radical),75.2
C-C,C[C](C)C (tert-butyl radical) + [CH]1COC(Cc2ccccc2)C1,84.2
C-C,[CH3] (methyl radical) + C[C](C)C1COC(Cc2ccccc2)C1,86.7
C-H,CC(C)(C)C1COC([CH]c2ccccc2)C1 + [H] (hydrogen atom),90.3
C-H,CC(C)(C)C1[CH]OC(Cc2ccccc2)C1 + [H] (hydrogen atom),93.0
C-H,CC(C)(C)C1CO[C](Cc2ccccc2)C1 + [H] (hydrogen atom),93.0
C-H,CC(C)(C)[C]1COC(Cc2ccccc2)C1 + [H] (hydrogen atom),96.3
C-H,CC(C)(C)C1[CH]C(Cc2ccccc2)OC1 + [H] (hydrogen atom),98.2
C-H,[CH2]C(C)(C)C1COC(Cc2ccccc2)C1 + [H] (hydrogen atom),101.4
C-C,[CH2]C1CC(C(C)(C)C)CO1 + [c]1ccccc1 (phenyl radical),105.0
C-H,CC(C)(C)C1COC(Cc2[c]cccc2)C1 + [H] (hydrogen atom),112.1
C-H,CC(C)(C)C1COC(Cc2c[c]ccc2)C1 + [H] (hydrogen atom),112.4
C-H,CC(C)(C)C1COC(Cc2cc[c]cc2)C1 + [H] (hydrogen atom),112.8